One bond to hydrogen stretched or pressed: calculated positions (nm) and forces (kJ/mol/nm, ±9); atoms in the order of the SMILES, hydrogens last

molecule,bond,relaxed length (nm),length (nm),"force on H, away from its neighbour (kJ/mol/nm)",energy above the relaxed shape (kJ/mol)
COc1ccc(CP(C)(C)=O)cc1,C5–H18,0.1082,0.1298,-4052,53.5
C=C(/C=C\CC)C(N)=O,C1–H11,0.1081,0.0994,3753,14.9
C=CCC(=O)O/N=C/Br,C2–H12,0.1082,0.1406,-4569,100.2

COc1ccc(CP(C)(C)=O)cc1

{"atoms": ["C", "O", "C", "C", "C", "C", "C", "P", "C", "C", "O", "C", "C", "H", "H", "H", "H", "H", "H", "H", "H", "H", "H", "H", "H", "H", "H", "H"],
 "positions": [[0.1219, -0.055, -0.4585], [0.1783, -0.1092, -0.3408], [0.1375, -0.0555, -0.2227], [0.0455, 0.0483, -0.211], [0.0105, 0.0956, -0.0847], [0.0661, 0.0412, 0.0307], [0.0251, 0.0904, 0.1668], [-0.1513, 0.061, 0.1999], [-0.1702, 0.0963, 0.3755], [-0.172, -0.117, 0.1845], [-0.2412, 0.14, 0.1132], [0.1582, -0.0629, 0.0169], [0.194, -0.111, -0.1079], [0.1651, -0.1108, -0.5409], [0.1468, 0.0508, -0.4691], [0.0134, -0.0668, -0.4595], [0.0, 0.0927, -0.2981], [-0.0778, 0.1902, -0.0741], [0.0394, 0.1983, 0.1762], [0.0847, 0.0421, 0.2446], [-0.146, 0.201, 0.3934], [-0.1056, 0.0333, 0.4365], [-0.274, 0.0797, 0.4035], [-0.275, -0.1425, 0.2094], [-0.1041, -0.1712, 0.2503], [-0.1526, -0.1455, 0.0813], [0.2029, -0.1068, 0.1052], [0.2657, -0.1911, -0.1187]],
 "forces": [[7.0, 8.0, -17.0], [-5.0, 1.0, -3.0], [19.0, -10.0, 59.0], [-145.0, 142.0, -25.0], [-2432.0, 2667.0, 265.0], [-175.0, 203.0, 60.0], [9.0, -13.0, 34.0], [33.0, 19.0, -33.0], [22.0, 24.0, 1.0], [-21.0, -21.0, 23.0], [-39.0, 0.0, 30.0], [1.0, -11.0, -68.0], [10.0, -20.0, -3.0], [-2.0, 5.0, 9.0], [0.0, 0.0, 0.0], [-7.0, -7.0, -1.0], [12.0, -3.0, -8.0], [2740.0, -2971.0, -295.0], [2.0, -6.0, -14.0], [-7.0, 1.0, -6.0], [-8.0, -11.0, -5.0], [4.0, -5.0, 2.0], [-19.0, -7.0, 5.0], [13.0, 3.0, -1.0], [-5.0, 12.0, -8.0], [1.0, 0.0, -12.0], [-5.0, 4.0, 9.0], [-4.0, 0.0, -1.0]]}

C=C(/C=C\CC)C(N)=O

{"atoms": ["C", "C", "C", "C", "C", "C", "C", "N", "O", "H", "H", "H", "H", "H", "H", "H", "H", "H", "H", "H"],
 "positions": [[-0.1414, 0.1323, 0.0111], [-0.1296, 0.0006, 0.0307], [-0.0484, -0.088, -0.0549], [0.0825, -0.0745, -0.0802], [0.174, 0.0311, -0.027], [0.2211, 0.1263, -0.137], [-0.2058, -0.0589, 0.1461], [-0.1742, -0.1883, 0.1746], [-0.2899, 0.0028, 0.2087], [-0.2038, 0.1906, 0.0772], [-0.0951, 0.1773, -0.0645], [-0.1006, -0.1719, -0.0995], [0.1278, -0.1469, -0.1471], [0.2612, -0.0175, 0.0172], [0.1245, 0.0872, 0.0521], [0.2922, 0.1989, -0.0979], [0.137, 0.1806, -0.1798], [0.2697, 0.0715, -0.2177], [-0.2135, -0.2274, 0.2583], [-0.0916, -0.2299, 0.1359]],
 "forces": [[-1666.0, -1655.0, 2721.0], [-74.0, 11.0, 107.0], [22.0, 14.0, -10.0], [-22.0, -11.0, -3.0], [-6.0, 12.0, -27.0], [16.0, -9.0, 15.0], [9.0, -18.0, -25.0], [-14.0, 13.0, 16.0], [4.0, -3.0, 0.0], [-24.0, -37.0, 51.0], [1750.0, 1702.0, -2851.0], [0.0, -9.0, -1.0], [4.0, -3.0, -1.0], [14.0, -5.0, 5.0], [-1.0, 9.0, 14.0], [-3.0, -3.0, -1.0], [-18.0, 4.0, -5.0], [0.0, 4.0, 2.0], [-6.0, -7.0, -1.0], [16.0, -9.0, -6.0]]}

C=CCC(=O)O/N=C/Br

{"atoms": ["C", "C", "C", "C", "O", "O", "N", "C", "Br", "H", "H", "H", "H", "H", "H"],
 "positions": [[0.0661, 0.2085, -0.2064], [0.0011, 0.1853, -0.0926], [0.0188, 0.0605, -0.0121], [-0.1139, -0.0047, 0.0168], [-0.2211, 0.0374, -0.0147], [-0.113, -0.1236, 0.087], [0.0162, -0.1666, 0.1237], [0.0053, -0.2765, 0.186], [0.1601, -0.3592, 0.2483], [0.1348, 0.1359, -0.2479], [0.0519, 0.3006, -0.2611], [-0.0891, 0.2807, -0.0422], [0.0837, -0.0109, -0.0627], [0.0668, 0.0813, 0.0837], [-0.0884, -0.3268, 0.2058]],
 "forces": [[-276.0, 311.0, 137.0], [-2427.0, 2680.0, 1325.0], [-222.0, 187.0, 177.0], [-115.0, 21.0, -21.0], [49.0, -59.0, 26.0], [13.0, 16.0, -4.0], [-4.0, -31.0, 12.0], [35.0, 28.0, -20.0], [-3.0, 4.0, -2.0], [-12.0, -50.0, 49.0], [28.0, -28.0, -7.0], [2933.0, -3105.0, -1622.0], [12.0, 32.0, -59.0], [7.0, 2.0, 0.0], [-18.0, -8.0, 10.0]]}